Distorted molecules, calculated positions (bohr) and forces (hartree/bohr, ±0.00018). Atoms in the order of the SMILES, hydrogens last

Cc1ccc(CC(=O)SCCN)cc1

Energy above the relaxed shape: 0.0609 hartree

C1: at (1.733, -3.540, -7.178); force (0.0392, 0.0544, 0.0226)
C2: at (2.066, -2.883, -4.375); force (-0.0721, -0.0814, -0.0591)
C3: at (0.723, -4.281, -2.550); force (-0.0087, -0.0302, -0.0599)
C4: at (0.923, -3.701, -0.126); force (-0.0254, -0.0364, 0.0807)
C5: at (2.421, -1.747, 0.776); force (0.0012, 0.0079, -0.0128)
C6: at (2.609, -1.102, 3.540); force (0.0191, 0.0438, -0.0339)
C7: at (1.011, 1.224, 3.980); force (0.0149, 0.0434, 0.0128)
O8: at (1.948, 3.389, 3.918); force (-0.0344, -0.0556, 0.0000)
S9: at (-2.357, 0.526, 4.752); force (0.0346, 0.0207, -0.0127)
C10: at (-3.334, 3.820, 4.710); force (-0.0433, -0.0131, 0.0036)
C11: at (-3.922, 4.866, 2.006); force (0.0963, 0.0000, 0.0437)
N12: at (-5.568, 3.518, 0.633); force (-0.0588, -0.0368, -0.0452)
C13: at (3.550, -0.336, -1.095); force (0.0423, 0.0402, 0.0258)
C14: at (3.455, -1.021, -3.674); force (0.0637, 0.1188, 0.0393)
H15: at (0.163, -4.562, -7.638); force (-0.0452, -0.0239, -0.0069)
H16: at (3.330, -4.592, -7.689); force (0.0239, -0.0196, -0.0116)
H17: at (1.863, -1.788, -8.320); force (-0.0060, -0.0098, 0.0062)
H18: at (-0.405, -5.952, -3.201); force (0.0101, 0.0203, 0.0089)
H19: at (-0.116, -4.983, 1.275); force (0.0152, 0.0222, -0.0183)
H20: at (1.929, -2.579, 4.559); force (-0.0196, -0.0444, 0.0335)
H21: at (4.572, -0.676, 4.080); force (-0.0087, -0.0002, -0.0019)
H22: at (-5.163, 3.703, 5.810); force (0.0172, 0.0065, -0.0091)
H23: at (-1.998, 4.931, 5.735); force (0.0099, 0.0061, 0.0058)
H24: at (-4.518, 6.735, 2.275); force (-0.0073, 0.0306, 0.0008)
H25: at (-1.996, 4.853, 1.048); force (-0.0232, 0.0071, 0.0078)
H26: at (-4.988, 1.726, 0.373); force (-0.0025, -0.0041, -0.0012)
H27: at (-7.348, 3.526, 1.337); force (0.0027, -0.0027, -0.0016)
H28: at (4.733, 1.417, -0.395); force (-0.0242, -0.0362, -0.0209)
H29: at (4.404, 0.445, -4.893); force (-0.0111, -0.0274, 0.0037)

COc1ccc(C=C=CCc2cccs2)cc1

Energy above the relaxed shape: 0.0261 hartree

C1: at (-8.014, 6.425, 1.878); force (0.0134, 0.0205, 0.0020)
O2: at (-6.708, 4.740, 0.259); force (-0.0109, 0.0109, 0.0018)
C3: at (-4.755, 3.579, 1.326); force (0.0425, -0.0429, 0.0087)
C4: at (-3.928, 3.834, 3.823); force (-0.0086, 0.0084, -0.0054)
C5: at (-1.873, 2.374, 4.663); force (-0.0092, 0.0226, 0.0314)
C6: at (-0.655, 0.675, 3.151); force (0.0243, -0.0188, 0.0101)
C7: at (1.530, -0.737, 4.243); force (-0.0084, -0.0146, -0.0490)
C8: at (2.746, -2.478, 2.901); force (-0.0160, 0.0310, 0.0269)
C9: at (3.962, -4.060, 1.520); force (-0.0074, -0.0583, -0.0065)
C10: at (6.038, -3.407, -0.248); force (0.0243, -0.0474, -0.0229)
C11: at (5.265, -3.849, -3.020); force (-0.0115, 0.0603, 0.0121)
C12: at (4.297, -1.894, -4.600); force (0.0195, -0.0693, 0.0133)
C13: at (3.616, -3.010, -6.955); force (-0.0196, 0.0584, -0.0151)
C14: at (3.939, -5.501, -7.162); force (0.0068, -0.0289, 0.0031)
S15: at (5.193, -6.692, -4.413); force (0.0011, -0.0138, -0.0056)
C16: at (-1.462, 0.299, 0.649); force (-0.0171, 0.0346, 0.0311)
C17: at (-3.429, 1.734, -0.204); force (-0.0291, 0.0229, 0.0019)
H18: at (-8.833, 5.492, 3.520); force (0.0031, -0.0024, 0.0001)
H19: at (-6.776, 8.059, 2.493); force (-0.0108, -0.0202, -0.0048)
H20: at (-9.490, 7.186, 0.735); force (-0.0110, 0.0050, -0.0057)
H21: at (-4.854, 5.159, 5.117); force (0.0063, -0.0075, -0.0054)
H22: at (-1.271, 2.696, 6.678); force (-0.0042, -0.0073, -0.0250)
H23: at (2.171, -0.295, 6.059); force (0.0060, 0.0069, 0.0263)
H24: at (3.339, -6.141, 1.577); force (0.0104, 0.0319, -0.0019)
H25: at (7.774, -4.661, 0.106); force (-0.0235, 0.0180, 0.0001)
H26: at (6.585, -1.509, 0.029); force (0.0068, 0.0222, -0.0008)
H27: at (4.140, 0.011, -4.015); force (-0.0017, 0.0142, 0.0011)
H28: at (2.799, -1.809, -8.450); force (0.0059, -0.0118, 0.0059)
H29: at (3.555, -6.752, -8.729); force (0.0003, 0.0032, 0.0016)
H30: at (-0.540, -0.941, -0.538); force (0.0173, -0.0268, -0.0226)
H31: at (-4.182, 1.488, -2.074); force (0.0011, -0.0010, -0.0070)

CC(C)(C)[C@@H]1CC[C@@H](C(F)(F)F)CC1

Energy above the relaxed shape: 0.0351 hartree

C1: at (-3.203, -4.599, 0.338); force (-0.0078, 0.0031, 0.0179)
C2: at (-0.607, -3.648, -0.508); force (-0.0262, 0.0026, 0.0277)
C3: at (-0.540, -4.690, -3.067); force (0.1345, 0.0294, -0.0428)
C4: at (1.406, -4.777, 1.228); force (0.0007, -0.0017, -0.0043)
C5: at (-0.574, -0.719, -0.492); force (0.0005, -0.0002, -0.0026)
C6: at (1.891, 0.429, -1.477); force (0.0006, -0.0002, -0.0006)
C7: at (1.758, 3.305, -1.623); force (-0.0003, 0.0003, 0.0000)
C8: at (1.129, 4.427, 0.957); force (0.0002, 0.0001, 0.0002)
C9: at (1.017, 7.271, 0.849); force (-0.0005, -0.0003, -0.0001)
F10: at (-0.794, 8.104, -0.717); force (0.0000, 0.0000, 0.0001)
F11: at (0.543, 8.282, 3.124); force (0.0001, 0.0001, 0.0000)
F12: at (3.201, 8.270, 0.044); force (0.0003, 0.0001, 0.0000)
C13: at (-1.332, 3.319, 1.967); force (0.0005, -0.0002, -0.0003)
C14: at (-1.178, 0.442, 2.089); force (0.0001, -0.0010, 0.0004)
H15: at (-3.315, -6.644, 0.100); force (0.0003, 0.0009, 0.0005)
H16: at (-3.572, -4.187, 2.320); force (-0.0026, -0.0006, 0.0016)
H17: at (-4.707, -3.746, -0.790); force (0.0007, 0.0001, 0.0002)
H18: at (-0.419, -6.653, -3.267); force (-0.0131, -0.0304, 0.0027)
H19: at (1.749, -4.209, -3.857); force (-0.0565, -0.0129, 0.0168)
H20: at (-1.493, -3.755, -4.520); force (-0.0295, 0.0111, -0.0156)
H21: at (1.119, -4.224, 3.192); force (-0.0009, 0.0004, -0.0012)
H22: at (3.305, -4.212, 0.668); force (-0.0001, 0.0000, -0.0008)
H23: at (1.322, -6.835, 1.144); force (0.0000, -0.0003, 0.0001)
H24: at (-2.081, -0.128, -1.791); force (-0.0003, 0.0002, 0.0000)
H25: at (2.341, -0.306, -3.347); force (0.0000, -0.0004, 0.0003)
H26: at (3.449, -0.106, -0.228); force (-0.0001, 0.0000, -0.0001)
H27: at (0.292, 3.861, -2.968); force (0.0002, 0.0000, 0.0002)
H28: at (3.543, 4.067, -2.313); force (-0.0001, -0.0002, 0.0000)
H29: at (2.661, 3.989, 2.276); force (-0.0003, 0.0001, -0.0002)
H30: at (-2.878, 3.874, 0.716); force (-0.0002, 0.0001, -0.0002)
H31: at (-1.747, 4.088, 3.831); force (-0.0001, -0.0001, 0.0002)
H32: at (-2.960, -0.285, 2.817); force (0.0001, 0.0000, -0.0001)
H33: at (0.290, -0.093, 3.444); force (-0.0002, 0.0001, -0.0001)

COC(=O)C=C=CCC#N

Energy above the relaxed shape: 0.0118 hartree

C1: at (-3.378, 3.668, 5.439); force (-0.0176, -0.0429, -0.0572)
O2: at (-1.384, 1.836, 4.636); force (-0.0157, 0.0255, 0.0113)
C3: at (-1.546, 1.131, 2.200); force (0.0230, -0.0101, 0.0271)
O4: at (-3.113, 1.830, 0.757); force (-0.0149, 0.0061, -0.0171)
C5: at (0.593, -0.668, 1.713); force (-0.0027, 0.0186, 0.0301)
C6: at (0.811, -1.631, -0.498); force (0.0064, -0.0331, -0.0557)
C7: at (0.972, -2.686, -2.774); force (-0.0106, 0.0090, 0.0466)
C8: at (2.352, -1.482, -4.849); force (-0.0082, 0.0054, -0.0391)
C9: at (4.260, -3.198, -5.886); force (-0.0052, 0.0166, 0.0076)
N10: at (5.818, -4.468, -6.699); force (0.0123, -0.0134, -0.0073)
H11: at (-3.319, 5.370, 4.260); force (0.0014, -0.0068, 0.0046)
H12: at (-3.085, 4.013, 7.341); force (0.0086, 0.0061, 0.0345)
H13: at (-5.219, 2.612, 5.104); force (0.0206, 0.0205, 0.0066)
H14: at (1.957, -1.022, 3.238); force (-0.0090, 0.0019, -0.0081)
H15: at (0.090, -4.494, -3.090); force (-0.0023, -0.0023, -0.0007)
H16: at (1.022, -1.108, -6.482); force (0.0124, 0.0003, 0.0180)
H17: at (3.197, 0.303, -4.283); force (0.0014, -0.0013, -0.0011)